**Computed vibrations (isolated molecules, harmonic)**

**N#CCC[C@](O)(S)C#N, C5H6N2OS**

Harmonic vibrations (cm^-1): 59, 97, 112, 154, 172, 244, 252, 304, 343, 364, 400, 418, 488, 510, 591, 711, 781, 874, 918, 971, 1000, 1064, 1117, 1136, 1249, 1297, 1338, 1364, 1406, 1479, 1492, 2284, 2301, 2698, 3067, 3078, 3122, 3141, 3808
Zero-point energy: 2.864 eV
Entropy at 298.15 K (vibrations below 60 cm^-1 counted as 60): 415.1 J/(mol K)
Rotational constants (GHz): 2.230, 0.773, 0.682

**COc1ccc(-c2ccnc(O)c2)cc1, C12H11NO2**

Harmonic vibrations (cm^-1): 51, 56, 91, 107, 187, 224, 239, 263, 265, 339, 375, 424, 464, 473, 489, 521, 541, 570, 586, 640, 669, 722, 742, 759, 816, 825, 837, 856, 889, 920, 958, 980, 986, 1009, 1029, 1066, 1084, 1125, 1132, 1183, 1197, 1199, 1213, 1262, 1275, 1290, 1320, 1338, 1352, 1366, 1444, 1480, 1486, 1507, 1517, 1521, 1564, 1603, 1630, 1663, 1668, 3024, 3093, 3161, 3182, 3186, 3186, 3208, 3210, 3212, 3222, 3788
Zero-point energy: 5.633 eV
Entropy at 298.15 K (vibrations below 60 cm^-1 counted as 60): 461.9 J/(mol K)
Rotational constants (GHz): 1.953, 0.260, 0.235

**N[C@](O)(Cc1cccs1)c1ccco1, C10H11NO2S**

Harmonic vibrations (cm^-1): 35, 52, 67, 102, 143, 183, 263, 268, 291, 338, 367, 374, 404, 472, 488, 545, 578, 610, 622, 644, 706, 713, 742, 753, 767, 834, 845, 871, 874, 880, 885, 899, 916, 935, 1000, 1025, 1057, 1081, 1099, 1106, 1120, 1156, 1188, 1222, 1233, 1260, 1288, 1316, 1370, 1389, 1400, 1422, 1474, 1481, 1549, 1573, 1639, 1664, 3057, 3124, 3202, 3224, 3253, 3261, 3276, 3292, 3499, 3588, 3760
Zero-point energy: 5.338 eV
Entropy at 298.15 K (vibrations below 60 cm^-1 counted as 60): 466.6 J/(mol K)
Rotational constants (GHz): 0.948, 0.554, 0.426